**Bond strengths, calculated (isolated molecules, 298.15 K, ±0.5 kcal/mol)**

CN=C(CO)CC(=O)O

{"bond": "C-N", "radicals_formed": "[CH3] (methyl radical) + [N]=C(CO)CC(=O)O", "bond_dissociation_enthalpy_kcal_per_mol": 74.7}
{"bond": "C-C", "radicals_formed": "CN=[C]CC(=O)O + [CH2]O", "bond_dissociation_enthalpy_kcal_per_mol": 86.3}
{"bond": "C-O", "radicals_formed": "[CH2]C(CC(=O)O)=NC + [OH] (hydroxyl radical)", "bond_dissociation_enthalpy_kcal_per_mol": 85.1}
{"bond": "C-C", "radicals_formed": "CN=[C]CO + [CH2]C(=O)O", "bond_dissociation_enthalpy_kcal_per_mol": 84.3}
{"bond": "C-C", "radicals_formed": "[CH2]C(CO)=NC + O=[C]O", "bond_dissociation_enthalpy_kcal_per_mol": 81.7}
{"bond": "C-O", "radicals_formed": "CN=C(CO)C[C]=O + [OH] (hydroxyl radical)", "bond_dissociation_enthalpy_kcal_per_mol": 108.9}
{"bond": "C-H", "radicals_formed": "[CH2]N=C(CO)CC(=O)O + [H] (hydrogen atom)", "bond_dissociation_enthalpy_kcal_per_mol": 88.6}
{"bond": "C-H", "radicals_formed": "CN=C([CH]O)CC(=O)O + [H] (hydrogen atom)", "bond_dissociation_enthalpy_kcal_per_mol": 79.5}
{"bond": "O-H", "radicals_formed": "CN=C(C[O])CC(=O)O + [H] (hydrogen atom)", "bond_dissociation_enthalpy_kcal_per_mol": 108.7}
{"bond": "C-H", "radicals_formed": "CN=C([CH]C(=O)O)CO + [H] (hydrogen atom)", "bond_dissociation_enthalpy_kcal_per_mol": 89.2}
{"bond": "O-H", "radicals_formed": "CN=C(CO)CC([O])=O + [H] (hydrogen atom)", "bond_dissociation_enthalpy_kcal_per_mol": 110.1}

CN=C(CO)CC(C)(C)C

{"bond": "C-N", "radicals_formed": "[CH3] (methyl radical) + CC(C)(C)CC(=[N])CO", "bond_dissociation_enthalpy_kcal_per_mol": 75.2}
{"bond": "C-C", "radicals_formed": "CN=[C]CC(C)(C)C + [CH2]O", "bond_dissociation_enthalpy_kcal_per_mol": 85.1}
{"bond": "C-O", "radicals_formed": "[CH2]C(CC(C)(C)C)=NC + [OH] (hydroxyl radical)", "bond_dissociation_enthalpy_kcal_per_mol": 86.3}
{"bond": "C-C", "radicals_formed": "CN=[C]CO + [CH2]C(C)(C)C", "bond_dissociation_enthalpy_kcal_per_mol": 89.0}
{"bond": "C-C", "radicals_formed": "[CH2]C(CO)=NC + C[C](C)C (tert-butyl radical)", "bond_dissociation_enthalpy_kcal_per_mol": 76.4}
{"bond": "C-C", "radicals_formed": "CN=C(CO)C[C](C)C + [CH3] (methyl radical)", "bond_dissociation_enthalpy_kcal_per_mol": 86.4}
{"bond": "C-H", "radicals_formed": "[CH2]N=C(CO)CC(C)(C)C + [H] (hydrogen atom)", "bond_dissociation_enthalpy_kcal_per_mol": 88.6}
{"bond": "C-H", "radicals_formed": "CN=C([CH]O)CC(C)(C)C + [H] (hydrogen atom)", "bond_dissociation_enthalpy_kcal_per_mol": 79.6}
{"bond": "O-H", "radicals_formed": "CN=C(C[O])CC(C)(C)C + [H] (hydrogen atom)", "bond_dissociation_enthalpy_kcal_per_mol": 109.2}
{"bond": "C-H", "radicals_formed": "CN=C([CH]C(C)(C)C)CO + [H] (hydrogen atom)", "bond_dissociation_enthalpy_kcal_per_mol": 92.5}
{"bond": "C-H", "radicals_formed": "[CH2]C(C)(C)CC(CO)=NC + [H] (hydrogen atom)", "bond_dissociation_enthalpy_kcal_per_mol": 102.0}